# Bond strengths, computed (isolated molecules, 298.15 K, some bonds left out, ±0.5 kcal/mol)

## OCCCCCCc1ccccc1

bond: radicals formed, bond dissociation enthalpy (kcal/mol)
C-C: [CH2]CCCCO + [CH2]c1ccccc1, 77.4
C-C: [CH2]O + [CH2]CCCCc1ccccc1, 86.3
C-H: OCCCCC[CH]c1ccccc1 + [H], 88.3
C-C: [CH2]CO + [CH2]CCCc1ccccc1, 89.0
C-C: [CH2]CCO + [CH2]CCc1ccccc1, 89.1
C-C: [CH2]CCCO + [CH2]Cc1ccccc1, 89.8
C-O: [OH] + [CH2]CCCCCc1ccccc1, 94.1
C-H: O[CH]CCCCCc1ccccc1 + [H], 95.1
C-H: OCC[CH]CCCc1ccccc1 + [H], 97.3
C-H: OCCC[CH]CCc1ccccc1 + [H], 97.6
C-H: OC[CH]CCCCc1ccccc1 + [H], 98.3
C-H: OCCCC[CH]Cc1ccccc1 + [H], 98.7
C-C: [CH2]CCCCCO + [c]1ccccc1, 102.9
O-H: [O]CCCCCCc1ccccc1 + [H], 104.7
C-H: OCCCCCCc1c[c]ccc1 + [H], 112.0
C-H: OCCCCCCc1cc[c]cc1 + [H], 112.3
C-H: OCCCCCCc1[c]cccc1 + [H], 112.9

## OOCCCCC(F)(F)F

O-O: [OH] + [O]CCCCC(F)(F)F, 43.9
C-O: [O]O + [CH2]CCCC(F)(F)F, 70.0
O-H: [O]OCCCCC(F)(F)F + [H], 86.0
C-C: [CH2]COO + [CH2]CC(F)(F)F, 90.7
C-C: [CH2]CCOO + [CH2]C(F)(F)F, 92.8
C-H: OOCC[CH]CC(F)(F)F + [H], 98.9
C-H: OOC[CH]CCC(F)(F)F + [H], 99.1
C-H: OOCCC[CH]C(F)(F)F + [H], 101.2
C-C: [CH2]CCCOO + F[C](F)F, 101.9
C-F: OOCCCC[C](F)F + [F], 127.9

## OOCCCCCc1ccccc1

O-O: [OH] + [O]CCCCCc1ccccc1, 43.8
C-O: [O]O + [CH2]CCCCc1ccccc1, 70.1
C-C: [CH2]CCCOO + [CH2]c1ccccc1, 77.4
O-H: [O]OCCCCCc1ccccc1 + [H], 84.9
C-H: OOCCCC[CH]c1ccccc1 + [H], 87.9
C-C: [CH2]CCOO + [CH2]Cc1ccccc1, 89.3
C-C: [CH2]COO + [CH2]CCc1ccccc1, 89.8
C-H: OOCC[CH]CCc1ccccc1 + [H], 99.0
C-H: OOCCC[CH]Cc1ccccc1 + [H], 99.0
C-H: OOC[CH]CCCc1ccccc1 + [H], 99.0
C-C: [CH2]CCCCOO + [c]1ccccc1, 102.9
C-H: OOCCCCCc1c[c]ccc1 + [H], 111.0
C-H: OOCCCCCc1[c]cccc1 + [H], 112.4
C-H: OOCCCCCc1cc[c]cc1 + [H], 112.9

## SCCCCBr

C-Br: [CH2]CCCS + [Br], 71.5
C-S: [SH] + [CH2]CCCBr, 74.8
C-C: [CH2]S + [CH2]CCBr, 83.7
C-C: [CH2]CS + [CH2]CBr, 86.6
S-H: [S]CCCCBr + [H], 87.0
C-C: [CH2]CCS + [CH2]Br, 90.0
C-H: S[CH]CCCBr + [H], 93.6
C-H: SCC[CH]CBr + [H], 96.3
C-H: SC[CH]CCBr + [H], 98.1
C-H: SCCC[CH]Br + [H], 98.5